Bonds broken and formed, computed (isolated molecules, 298.15 K, bond dissociation enthalpies in kcal/mol, from a machine-learned potential, ±0.5 kcal/mol)

CCN=CCC(=O)OC + C → CN=CCC(=O)OC + CC; broken N-C in CCN=CCC(=O)OC 75.8, C-H in C 104.7; formed N-C in CN=CCC(=O)OC 75.2, C-H in CC 101.0; ΔH 180.5 - 176.2 = 4.3 kcal/mol

CCCCCO[N+](=O)[O-] + O → CCO + CCCO[N+](=O)[O-]; broken C-C in CCCCCO[N+](=O)[O-] 89.1, O-H in O 118.6; formed C-O in CCO 93.9, C-H in CCCO[N+](=O)[O-] 102.0; ΔH 207.7 - 195.9 = 11.8 kcal/mol